Conformers (computed, isolated molecules, atoms numbered as in the SMILES, hydrogens last, machine-learned potential, ±0.4 kJ/mol):

C1CC1[C@H]1CC[C@H](C2CC2)C1:

| conformer | shape | relative energy (kJ/mol) |
| --- | --- | --- |
| 1 | C2-C3-C4-C5 157°; C6-C7-C8-C9 85° | 0.00 |
| 2 | C2-C3-C4-C5 87°; C6-C7-C8-C9 -158° | 2.23 |
| 3 | C2-C3-C4-C5 155°; C6-C7-C8-C9 30° | 4.09 |
| 4 | C2-C3-C4-C5 -36°; C6-C7-C8-C9 88° | 4.47 |
| 5 | C2-C3-C4-C5 -76°; C6-C7-C8-C9 155° | 4.74 |

C1CC1[C@H]1CC[C@@H](C2CC2)C1:

| conformer | shape | relative energy (kJ/mol) |
| --- | --- | --- |
| 1 | C2-C3-C4-C5 158°; C6-C7-C8-C9 -87° | 0.00 |
| 2 | C2-C3-C4-C5 87°; C6-C7-C8-C9 -159° | 0.72 |
| 3 | C2-C3-C4-C5 86°; C6-C7-C8-C9 -158° | 2.21 |
| 4 | C2-C3-C4-C5 157°; C6-C7-C8-C9 -154° | 2.38 |
| 5 | C2-C3-C4-C5 87°; C6-C7-C8-C9 34° | 2.50 |